Geometry of CC(=O)[C@@](N)(O)CCO, C5H11NO3, computed (isolated molecules, Å, at the energy minimum)

Rotational constants (GHz): 2.709, 1.076, 0.996

20
CC(=O)[C@@](N)(O)CCO
H -1.593 1.698 1.327
C 0.969 0.365 -0.114
C -1.707 1.838 0.255
H 0.175 -1.258 1.724
C -1.516 0.538 -0.463
H 0.985 1.139 0.654
O 2.409 -1.374 -1.059
H 1.558 -1.769 -1.279
H -2.682 2.247 0.012
H 1.037 0.847 -1.091
H -1.098 -1.365 -1.500
H 3.073 0.084 0.156
N -0.623 -0.762 1.350
O -0.348 -1.496 -0.899
H -0.937 2.537 -0.074
O -2.223 0.185 -1.384
H 2.104 -1.127 0.975
C -0.364 -0.383 -0.020
C 2.185 -0.537 0.053
H -1.403 -1.407 1.377